**Calculated reaction enthalpies from bond strengths (isolated molecules, 298.15 K, bond dissociation enthalpies in kcal/mol, ±0.4 kcal/mol)**

C#CCS + O (water) -> C#CCO (hydroxymethylacetylene) + S (hydrogen sulfide); broken C-S in C#CCS 61.5, O-H in O (water) 118.6; formed C-O in C#CCO (hydroxymethylacetylene) 80.6, S-H in S (hydrogen sulfide) 90.9; ΔH 180.1 - 171.5 = 8.6 kcal/mol